# Geometry and vibrations of NC(=O)[C@H]1CCC[C@H]2CC[C@@H](C=O)C[C@@H]2CC1, C14H23NO2 (calculated, gas phase, Å, at the energy minimum)

Harmonic vibrations (cm^-1): 35, 44, 57, 79, 99, 105, 125, 181, 206, 225, 237, 261, 271, 301, 328, 347, 358, 386, 425, 440, 453, 485, 508, 549, 579, 591, 646, 695, 718, 753, 781, 789, 826, 845, 866, 882, 906, 937, 948, 963, 978, 987, 1005, 1044, 1049, 1062, 1077, 1092, 1103, 1110, 1131, 1142, 1153, 1160, 1172, 1194, 1209, 1223, 1247, 1256, 1272, 1282, 1304, 1311, 1322, 1335, 1344, 1356, 1367, 1372, 1376, 1380, 1387, 1393, 1398, 1402, 1412, 1416, 1421, 1438, 1475, 1485, 1490, 1490, 1498, 1498, 1509, 1533, 1625, 1758, 1777, 2893, 2970, 2996, 3002, 3008, 3010, 3012, 3017, 3024, 3028, 3034, 3038, 3043, 3062, 3063, 3067, 3072, 3082, 3083, 3100, 3128, 3610, 3753
Zero-point energy: 940 kJ/mol
Entropy at 298.15 K (vibrations below 60 cm^-1 counted as 60): 542.7 J/(mol K)
Rotational constants (GHz): 1.042, 0.245, 0.229

40
NC(=O)[C@H]1CCC[C@H]2CC[C@@H](C=O)C[C@@H]2CC1
H 1.813 4.407 -2.228
C -2.223 -0.886 1.029
H 1.050 1.612 1.093
H -0.579 -1.041 -1.185
H 0.029 3.014 1.056
O -1.499 -1.810 3.608
H 2.049 -1.532 -0.503
H -1.577 -3.720 2.997
H -1.365 -4.221 0.662
C -1.723 -2.646 2.767
H -3.258 -2.743 1.376
C -2.227 -2.367 1.372
C 0.248 2.083 0.530
C 1.411 -0.647 -0.436
H 0.519 -3.160 -0.568
H 0.130 3.277 -1.239
H -2.804 -0.742 0.112
C -0.824 -0.294 0.818
C 2.186 3.011 -0.746
H 1.552 -0.486 -2.565
H -0.275 -0.381 1.762
C 0.769 2.473 -0.858
H -0.291 1.017 -2.017
H 3.432 4.372 -1.615
C -1.425 -3.174 0.353
H -1.668 1.572 1.328
H 0.529 -2.681 1.118
C 1.662 0.174 -1.700
O 3.016 2.537 0.009
C -0.033 -2.587 0.180
C 0.739 1.365 -1.923
H -2.728 -0.330 1.820
H 0.990 1.815 -2.886
C -0.042 -1.110 -0.228
H 2.700 0.511 -1.695
C -1.009 1.204 0.539
H -1.575 1.331 -0.390
H -1.951 -3.155 -0.604
H 1.763 -0.103 0.440
N 2.486 4.040 -1.584